**Bonds broken and formed (computed, gas phase, 298.15 K, bond dissociation enthalpies in kJ/mol, ±2 kJ/mol)**

COC(=O)c1ccsn1 + ammonia, N → NC(=O)c1ccsn1 + methanol, CO: ΔH -3.4 kJ/mol
  broken: C-O in COC(=O)c1ccsn1 421.8, N-H in ammonia, N 448.6
  formed: C-N in NC(=O)c1ccsn1 435.7, O-H in methanol, CO 438.1

COC(=O)c1cnns1 + hydrogen sulfide, S → methanethiol, CS + O=C(O)c1cnns1: ΔH -19.0 kJ/mol
  broken: C-O in COC(=O)c1cnns1 378.1, S-H in hydrogen sulfide, S 380.5
  formed: C-S in methanethiol, CS 311.1, O-H in O=C(O)c1cnns1 466.5